Calculated positions (Å) and forces (eV/Å, ±0.009), one bond to hydrogen stretched or pressed. Atoms in the order of the SMILES, hydrogens last

molecule	bond	relaxed length (Å)	length (Å)	force on H, away from its neighbour (eV/Å)	energy above the relaxed shape (eV)
CO/C(C[S@@](C)=O)=N\Cc1ccco1	C6–H21	1.089	1.415	-4.607	1.015

CO/C(C[S@@](C)=O)=N\Cc1ccco1

atom x y z Fx Fy Fz
C1 -1.842 -1.840 1.742 -0.014 0.001 -0.017
O2 -0.800 -0.886 1.511 0.003 -0.011 -0.007
C3 -1.095 0.308 0.961 -0.051 -0.005 -0.004
C4 -2.444 0.551 0.354 -0.008 0.014 0.018
S5 -2.692 -0.105 -1.336 0.393 -0.110 0.013
C6 -1.118 0.393 -2.031 2.693 -2.089 1.798
O7 -2.679 -1.587 -1.274 -0.106 0.009 0.006
N8 -0.242 1.249 0.891 0.012 0.035 0.012
C9 1.096 1.000 1.422 -0.020 -0.007 0.024
C10 2.027 0.606 0.332 0.020 0.061 0.026
C11 3.086 1.222 -0.250 -0.003 -0.012 -0.018
C12 3.560 0.336 -1.273 -0.010 0.014 0.013
C13 2.748 -0.746 -1.233 0.039 -0.028 -0.022
O14 1.807 -0.603 -0.260 0.032 -0.047 0.027
H15 -1.341 -2.713 2.147 0.006 0.000 0.007
H16 -2.551 -1.461 2.479 0.007 0.004 -0.003
H17 -2.344 -2.099 0.813 0.007 0.000 0.009
H18 -3.266 0.125 0.927 -0.010 0.000 0.006
H19 -2.582 1.626 0.267 0.004 0.004 0.005
H20 -0.966 1.460 -1.874 0.176 -0.080 0.117
H21 -0.086 -0.348 -1.407 -3.351 2.396 -2.062
H22 -1.173 0.159 -3.091 0.172 -0.146 0.060
H23 1.095 0.238 2.203 0.006 -0.003 -0.004
H24 1.465 1.933 1.843 0.002 0.003 0.002
H25 3.477 2.189 0.015 -0.006 -0.008 0.001
H26 4.388 0.486 -1.941 0.005 0.000 -0.004
H27 2.708 -1.662 -1.792 -0.001 0.005 -0.005